# Isomers (computed, gas phase, 298.15 K)

## C15H26N2O5S (±0.3 kcal/mol)

{"isomer": "C[C@@H]1CCC[C@]2(S(C)(=O)=O)C[C@@H](O[C@@]3(C=O)CCCO3)N[C@H]2N1", "enthalpy_above_the_lowest_of_these_kcal_per_mol": 6.6}
{"isomer": "C[C@@H]1CCC[C@@]2(S(C)(=O)=O)C[C@H](O[C@@]3(C=O)CCCO3)N[C@@H]2N1", "enthalpy_above_the_lowest_of_these_kcal_per_mol": 1.8}
{"isomer": "C[C@@H]1CCC[C@@]2(S(C)(=O)=O)C[C@@H](O[C@]3(C=O)CCCO3)N[C@@H]2N1", "enthalpy_above_the_lowest_of_these_kcal_per_mol": 0.8}
{"isomer": "C[C@@H]1CCC[C@@]2(S(C)(=O)=O)C[C@@H](O[C@]3(C=O)CCCO3)N[C@H]2N1", "enthalpy_above_the_lowest_of_these_kcal_per_mol": 0.0}

## C13H14N2S (±0.3 kcal/mol)

{"isomer": "C/N=C(\\Cc1cccs1)c1ccc(N)cc1", "enthalpy_above_the_lowest_of_these_kcal_per_mol": 0.0}
{"isomer": "C/N=C(/Cc1cccs1)c1ccc(N)cc1", "enthalpy_above_the_lowest_of_these_kcal_per_mol": 0.9}

## C8H15NO2 (±0.5 kcal/mol)

{"isomer": "CN(C)C/C=C/C(=O)CCO", "enthalpy_above_the_lowest_of_these_kcal_per_mol": 42.8}
{"isomer": "O=N[C@@H](CCCO)C1CCC1", "enthalpy_above_the_lowest_of_these_kcal_per_mol": 87.8}
{"isomer": "CC(=O)CC(=O)NCC(C)C", "enthalpy_above_the_lowest_of_these_kcal_per_mol": 0.0}
{"isomer": "CC(C)(C)C/C=N/CC(=O)O", "enthalpy_above_the_lowest_of_these_kcal_per_mol": 9.8}
{"isomer": "CC(=O)OC[C@@H](N)C1CCC1", "enthalpy_above_the_lowest_of_these_kcal_per_mol": 25.4}
{"isomer": "COC(=O)C/N=C/CC(C)C", "enthalpy_above_the_lowest_of_these_kcal_per_mol": 22.6}
{"isomer": "CC(=O)[C@@H]1CCC[C@H](CO)N1", "enthalpy_above_the_lowest_of_these_kcal_per_mol": 16.9}
{"isomer": "CC(=O)CC[C@@H](C=O)N(C)C", "enthalpy_above_the_lowest_of_these_kcal_per_mol": 33.2}

## C6H13NOS (±0.4 kcal/mol)

{"isomer": "OCC[C@@H]1CCSCN1", "enthalpy_above_the_lowest_of_these_kcal_per_mol": 11.2}
{"isomer": "C[C@@]1(O)SCCC[C@@H]1N", "enthalpy_above_the_lowest_of_these_kcal_per_mol": 0.0}

## C12H12ClFN4O2S (±0.3 kcal/mol)

{"isomer": "N#C/C(=C\\[C@@H]1CNC[C@@H]1S(N)(=O)=O)c1c(F)ccnc1Cl", "enthalpy_above_the_lowest_of_these_kcal_per_mol": 1.7}
{"isomer": "N#C/C(=C/[C@@H]1CNC[C@@H]1S(N)(=O)=O)c1c(F)ccnc1Cl", "enthalpy_above_the_lowest_of_these_kcal_per_mol": 1.9}
{"isomer": "N#C/C(=C\\[C@@H]1CNC[C@H]1S(N)(=O)=O)c1c(F)ccnc1Cl", "enthalpy_above_the_lowest_of_these_kcal_per_mol": 0.0}
{"isomer": "N#C/C(=C/[C@@H]1CNC[C@H]1S(N)(=O)=O)c1c(F)ccnc1Cl", "enthalpy_above_the_lowest_of_these_kcal_per_mol": 0.2}

## C4H9ClN2 (±0.17 kcal/mol)

{"isomer": "CN(C)[C@@H]1C[N@]1Cl", "enthalpy_above_the_lowest_of_these_kcal_per_mol": 2.5}
{"isomer": "CN(C)[C@@H]1C[N@@]1Cl", "enthalpy_above_the_lowest_of_these_kcal_per_mol": 0.0}